## Conformers (calculated, gas phase, atoms numbered as in the SMILES, hydrogens last, machine-learned potential, ±0.1 kcal/mol)

### CN(/C=N\O)[C@H]1C[C@H](C(=O)O)CS1

conformer	shape	energy above the lowest (kcal/mol)
1	C1-N2-C3-N4 -55°; C3-N4-O5-H18 -178°; C1-N2-C6-C7 161°; C7-C8-C9-O10 7°; C8-C9-O11-H23 -180°	0.00
2	C1-N2-C3-N4 33°; C3-N4-O5-H18 177°; C1-N2-C6-C7 -62°; C7-C8-C9-O10 6°; C8-C9-O11-H23 180°	0.04
3	C1-N2-C3-N4 170°; C3-N4-O5-H18 -179°; C1-N2-C6-C7 -60°; C7-C8-C9-O10 10°; C8-C9-O11-H23 -180°	1.10
4	C1-N2-C3-N4 35°; C3-N4-O5-H18 177°; C1-N2-C6-C7 -62°; C7-C8-C9-O10 -167°; C8-C9-O11-H23 179°	1.17

### CN(/C=N\O)[C@H]1C[C@@H](C(=O)O)CS1

conformer	shape	energy above the lowest (kcal/mol)
1	C1-N2-C3-N4 35°; C3-N4-O5-H18 177°; C1-N2-C6-C7 -60°; C7-C8-C9-O10 17°; C8-C9-O11-H23 -178°	0.00
2	C1-N2-C3-N4 36°; C3-N4-O5-H18 177°; C1-N2-C6-C7 -61°; C7-C8-C9-O10 101°; C8-C9-O11-H23 178°	0.09
3	C1-N2-C3-N4 169°; C3-N4-O5-H18 -177°; C1-N2-C6-C7 -57°; C7-C8-C9-O10 22°; C8-C9-O11-H23 -178°	0.29

### C[C@]1(NS(=O)(=O)c2nccnn2)CC[C@H]2C[C@@H](C(=O)O)C[C@H]2C1

conformer	shape	energy above the lowest (kcal/mol)
1	C1-C2-N3-S4 -169°; C2-N3-S4-O5 179°; N3-S4-C7-N8 -60°; C16-C17-C18-O19 136°; C17-C18-O20-H38 171°; C1 on C2 axial; N3 on C2 equatorial; C16 on C15 axial; C21 on C22 equatorial; hydrogen bond O20-H···N11 2.21 Å	0.00
2	C1-C2-N3-S4 118°; C2-N3-S4-O5 -44°; N3-S4-C7-N8 -159°; C16-C17-C18-O19 25°; C17-C18-O20-H38 -176°; C1 on C2 axial; N3 on C2 equatorial; C16 on C15 axial; C21 on C22 equatorial	0.68
3	C1-C2-N3-S4 -98°; C2-N3-S4-O5 175°; N3-S4-C7-N8 -38°; C16-C17-C18-O19 4°; C17-C18-O20-H38 -180°; C1 on C2 axial; N3 on C2 equatorial; C16 on C15 axial; C21 on C22 equatorial	1.76
4	C1-C2-N3-S4 -168°; C2-N3-S4-O5 -178°; N3-S4-C7-N8 -60°; C16-C17-C18-O19 83°; C17-C18-O20-H38 176°	4.79
5	C1-C2-N3-S4 -166°; C2-N3-S4-O5 179°; N3-S4-C7-N8 142°; C16-C17-C18-O19 11°; C17-C18-O20-H38 1°; C1 on C2 axial; N3 on C2 equatorial; C16 on C15 axial; C21 on C22 equatorial	5.66

### C[C@]1(NS(=O)(=O)c2nccnn2)CC[C@H]2C[C@@H](C(=O)O)C[C@@H]2C1

conformer	shape	energy above the lowest (kcal/mol)
1	C1-C2-N3-S4 -119°; C2-N3-S4-O5 156°; N3-S4-C7-N8 -55°; C16-C17-C18-O19 95°; C17-C18-O20-H38 176°; C1 on C2 equatorial; N3 on C2 axial; C16 on C15 equatorial; C21 on C22 equatorial	0.00
2	C1-C2-N3-S4 45°; C2-N3-S4-O5 35°; N3-S4-C7-N8 152°; C16-C17-C18-O19 20°; C17-C18-O20-H38 -177°; C1 on C2 equatorial; N3 on C2 axial; C16 on C15 equatorial; C21 on C22 equatorial	0.16
3	C1-C2-N3-S4 44°; C2-N3-S4-O5 36°; N3-S4-C7-N8 149°; C16-C17-C18-O19 106°; C17-C18-O20-H38 177°; C1 on C2 equatorial; N3 on C2 axial; C16 on C15 equatorial; C21 on C22 equatorial	0.30
4	C1-C2-N3-S4 -45°; C2-N3-S4-O5 -172°; N3-S4-C7-N8 48°; C16-C17-C18-O19 102°; C17-C18-O20-H38 177°; C1 on C2 equatorial; N3 on C2 axial; C16 on C15 equatorial; C21 on C22 equatorial	0.61
5	C1-C2-N3-S4 -47°; C2-N3-S4-O5 -170°; N3-S4-C7-N8 -150°; C16-C17-C18-O19 -110°; C17-C18-O20-H38 -178°; C1 on C2 equatorial; N3 on C2 axial; C16 on C15 equatorial; C21 on C22 equatorial	0.64